Calculated reaction enthalpies from bond strengths (gas phase, 298.15 K, bond dissociation enthalpies in kJ/mol, ±3 kJ/mol)

O=CC(=O)c1ccc(C(F)(F)F)cc1 + F -> Fc1ccc(C(F)(F)F)cc1 + O=CC=O; broken C-C in O=CC(=O)c1ccc(C(F)(F)F)cc1 399, F-H in F 570; formed C-F in Fc1ccc(C(F)(F)F)cc1 530, C-H in O=CC=O 367; ΔH 969 - 897 = 72 kJ/mol